**Vibrations of CC(C)c1cc(CCO)[nH]n1, C8H14N2O, calculated (gas phase, harmonic)**

Harmonic vibrations (cm^-1): 22, 47, 103, 126, 170, 171, 233, 262, 275, 303, 326, 334, 429, 482, 490, 576, 622, 698, 722, 738, 805, 875, 908, 933, 954, 974, 996, 1046, 1060, 1077, 1101, 1142, 1155, 1174, 1189, 1207, 1258, 1298, 1328, 1336, 1353, 1374, 1400, 1418, 1444, 1454, 1472, 1487, 1493, 1497, 1505, 1510, 1526, 1532, 1620, 3021, 3029, 3032, 3044, 3059, 3070, 3101, 3106, 3108, 3117, 3119, 3252, 3668, 3857
Zero-point energy: 5.927 eV
Entropy at 298.15 K (vibrations below 60 cm^-1 counted as 60): 445.2 J/(mol K)
Rotational constants (GHz): 2.942, 0.513, 0.495